Geometry, computed (isolated molecules, Å, at the energy minimum):

29
C13H15N
H 0.7577 -0.1489 -5.4754
N 0.0303 -0.5598 -4.9141
C 1.6768 -0.7870 -3.1449
H -0.6016 -0.1118 4.3415
C -0.8534 -0.0225 3.2809
H -0.3428 2.3313 0.7697
C -0.2935 1.2515 2.7154
C 0.9809 -1.0220 -0.8318
H -2.0109 2.4835 3.3857
C -0.3469 -0.9056 -1.2546
H -1.6941 -0.6542 -2.8994
H -0.7835 -2.2123 2.8910
H 0.7851 1.3301 2.7463
H 3.0178 -1.0459 -1.5000
C 1.3405 -1.1922 0.5821
C 0.4856 -1.2488 1.5781
H -1.1398 -0.9494 -0.5194
H -1.8436 1.3732 1.1435
H -1.9463 0.0132 3.2319
H 2.3994 -1.2703 0.8066
C -1.0609 2.5308 2.8731
C -0.3781 -1.2608 2.5604
C -0.9614 1.8687 1.5232
H -0.5058 3.4423 3.0318
C 0.3506 -0.6719 -3.5581
H 2.4718 -0.7473 -3.8785
C -0.6590 -0.7353 -2.5923
H -0.8567 -0.1190 -5.0914
C 1.9816 -0.9594 -1.8012

Structure: Nc1ccc(C=C=CCC2CC2)cc1